Bonds broken and formed (computed, gas phase, 298.15 K, bond dissociation enthalpies in kcal/mol, machine-learned potential, ±0.5 kcal/mol):

N#CC1CCCC1CO + Br -> N#CC1CCCC1Br + CO; broken C-C in N#CC1CCCC1CO 85.5, Br-H in Br 87.2; formed C-Br in N#CC1CCCC1Br 68.5, C-H in CO 96.0; ΔH 172.7 - 164.5 = 8.2 kcal/mol

CCOC(=O)NCS + O -> OCS + CCOC(N)=O; broken C-N in CCOC(=O)NCS 90.7, O-H in O 118.6; formed C-O in OCS 89.1, N-H in CCOC(N)=O 112.7; ΔH 209.3 - 201.8 = 7.5 kcal/mol